**Bond strengths, calculated (gas phase, 298.15 K, from a machine-learned potential, ±2 kJ/mol)**

CCc1cnccc1F

| bond | radicals formed | bond dissociation enthalpy (kJ/mol) |
| --- | --- | --- |
| C-C | [CH3] + [CH2]c1cnccc1F | 327.9 |
| C-H | C[CH]c1cnccc1F + [H] | 369.7 |
| C-H | [CH2]Cc1cnccc1F + [H] | 428.3 |
| C-C | [CH2]C + Fc1[c]cncc1 | 442.8 |
| C-H | CCc1[c]nccc1F + [H] | 449.6 |
| C-H | CCc1cn[c]cc1F + [H] | 451.3 |
| C-H | CCc1cnc[c]c1F + [H] | 483.0 |
| C-F | CCc1[c]ccnc1 + [F] | 528.9 |

ClCc1ccc[nH]1

| bond | radicals formed | bond dissociation enthalpy (kJ/mol) |
| --- | --- | --- |
| C-Cl | [Cl] + [CH2]c1ccc[nH]1 | 291.0 |
| C-H | Cl[CH]c1ccc[nH]1 + [H] | 352.7 |
| N-H | ClCC1=CC=C[N]1 + [H] | 392.0 |
| C-C | [CH2]Cl + [c]1ccc[nH]1 | 456.1 |
| C-H | ClCc1[c]cc[nH]1 + [H] | 500.1 |
| C-H | ClCc1c[c]c[nH]1 + [H] | 500.3 |
| C-H | ClCc1cc[c][nH]1 + [H] | 501.3 |

O=C(NCC(F)(F)F)NCC(F)(F)F

| bond | radicals formed | bond dissociation enthalpy (kJ/mol) |
| --- | --- | --- |
| C-N | [NH]C(=O)NCC(F)(F)F + [CH2]C(F)(F)F | 388.6 |
| C-C | [CH2]NC(=O)NCC(F)(F)F + F[C](F)F | 390.6 |
| C-H | O=C(N[CH]C(F)(F)F)NCC(F)(F)F + [H] | 398.2 |
| C-N | O=[C]NCC(F)(F)F + [NH]CC(F)(F)F | 402.5 |
| N-H | O=C([N]CC(F)(F)F)NCC(F)(F)F + [H] | 434.5 |
| C-F | O=C(NC[C](F)F)NCC(F)(F)F + [F] | 534.7 |

COC1CCCC1OS(=O)(=O)O

| bond | radicals formed | bond dissociation enthalpy (kJ/mol) |
| --- | --- | --- |
| C-O | [CH3] + [O]C1CCCC1OS(=O)(=O)O | 359.6 |
| O-S | COC1CCCC1[O] + O=[S](=O)O | 368.4 |
| C-O | C[O] + O=S(=O)(O)OC1[CH]CCC1 | 376.7 |
| C-H | CO[C]1CCCC1OS(=O)(=O)O + [H] | 399.0 |
| C-O | COC1[CH]CCC1 + [O]S(=O)(=O)O | 400.5 |
| O-S | COC1CCCC1O[S](=O)=O + [OH] | 404.2 |
| C-H | COC1CCC[C]1OS(=O)(=O)O + [H] | 404.9 |
| C-H | COC1C[CH]CC1OS(=O)(=O)O + [H] | 407.8 |
| C-H | COC1[CH]CCC1OS(=O)(=O)O + [H] | 411.6 |
| C-H | COC1CC[CH]C1OS(=O)(=O)O + [H] | 412.1 |
| C-H | [CH2]OC1CCCC1OS(=O)(=O)O + [H] | 416.3 |
| O-H | COC1CCCC1OS([O])(=O)=O + [H] | 476.4 |

C=Cc1cccc(C(=O)NCS)c1

| bond | radicals formed | bond dissociation enthalpy (kJ/mol) |
| --- | --- | --- |
| C-S | [CH2]NC(=O)c1cccc(C=C)c1 + [SH] | 287.6 |
| S-H | C=Cc1cccc(C(=O)NC[S])c1 + [H] | 370.6 |
| C-N | C=Cc1cccc(C([NH])=O)c1 + [CH2]S | 372.8 |
| C-H | C=Cc1cccc(C(=O)N[CH]S)c1 + [H] | 383.9 |
| C-N | C=Cc1cccc([C]=O)c1 + [NH]CS | 403.1 |
| C-C | C=Cc1c[c]ccc1 + O=[C]NCS | 428.5 |
| C-H | C=[C]c1cccc(C(=O)NCS)c1 + [H] | 433.0 |
| N-H | C=Cc1cccc(C(=O)[N]CS)c1 + [H] | 443.1 |
| C-H | C=Cc1[c]c(C(=O)NCS)ccc1 + [H] | 462.6 |
| C-H | [CH]=Cc1cccc(C(=O)NCS)c1 + [H] | 463.6 |
| C-H | C=Cc1cc[c]c(C(=O)NCS)c1 + [H] | 465.5 |
| C-H | C=Cc1[c]ccc(C(=O)NCS)c1 + [H] | 470.3 |
| C-H | C=Cc1c[c]cc(C(=O)NCS)c1 + [H] | 472.4 |
| C-C | [CH]=C + O=C(NCS)c1c[c]ccc1 | 485.5 |

Cc1cc(C(F)(F)F)ccc1[N+](=O)[O-]

| bond | radicals formed | bond dissociation enthalpy (kJ/mol) |
| --- | --- | --- |
| C-N | Cc1[c]ccc(C(F)(F)F)c1 + O=[N+][O-] | 293.3 |
| C-H | [CH2]c1cc(C(F)(F)F)ccc1[N+](=O)[O-] + [H] | 380.4 |
| C-C | [CH3] + O=[N+]([O-])c1[c]cc(C(F)(F)F)cc1 | 440.6 |
| C-C | Cc1c[c]ccc1[N+](=O)[O-] + F[C](F)F | 457.8 |
| C-H | Cc1[c]c(C(F)(F)F)ccc1[N+](=O)[O-] + [H] | 479.2 |
| C-H | Cc1cc(C(F)(F)F)[c]cc1[N+](=O)[O-] + [H] | 482.3 |
| C-H | Cc1cc(C(F)(F)F)c[c]c1[N+](=O)[O-] + [H] | 484.3 |
| C-F | Cc1cc([C](F)F)ccc1[N+](=O)[O-] + [F] | 490.0 |

CC#Cc1ccc(CC#N)o1

| bond | radicals formed | bond dissociation enthalpy (kJ/mol) |
| --- | --- | --- |
| C-H | CC#Cc1ccc([CH]C#N)o1 + [H] | 326.2 |
| C-H | [CH2]C#Cc1ccc(CC#N)o1 + [H] | 366.3 |
| C-C | [CH2]c1ccc(C#CC)o1 + [C]#N | 427.0 |
| C-C | CC#Cc1cc[c]o1 + [CH2]C#N | 432.5 |
| C-C | [CH3] + [C]#Cc1ccc(CC#N)o1 | 497.6 |
| C-H | CC#Cc1[c]cc(CC#N)o1 + [H] | 504.7 |
| C-H | CC#Cc1c[c]c(CC#N)o1 + [H] | 506.8 |
| C-C | [C]#CC + N#CCc1cc[c]o1 | 617.1 |